Conformers (computed, gas phase, atoms numbered as in the SMILES, hydrogens last, ±0.4 kJ/mol)

CN[C@@H]1CS[C@@H](C(=O)O)[C@@H](S(=O)(=O)CN(C)[C@H]2CN(C)CN2)C1

conformer	shape	relative energy (kJ/mol)
1	C1-N2-C3-C4 -76°; S5-C6-C7-O8 78°; C6-C7-O9-H32 178°; C6-C10-S11-O12 159°; C10-S11-C14-N15 54°; N2 on C3 axial; C7 on C6 axial; S11 on C10 equatorial	0.00
2	C1-N2-C3-C4 -162°; S5-C6-C7-O8 69°; C6-C7-O9-H32 179°; C6-C10-S11-O12 179°; C10-S11-C14-N15 -52°; N2 on C3 axial; C7 on C6 axial; S11 on C10 equatorial	14.69
3	C1-N2-C3-C4 178°; S5-C6-C7-O8 70°; C6-C7-O9-H32 179°; C6-C10-S11-O12 80°; C10-S11-C14-N15 -180°; N2 on C3 axial; C7 on C6 axial; S11 on C10 equatorial	15.07
4	C1-N2-C3-C4 -162°; S5-C6-C7-O8 0°; C6-C7-O9-H32 -6°; C6-C10-S11-O12 171°; C10-S11-C14-N15 176°; N2 on C3 axial; C7 on C6 axial; S11 on C10 equatorial; hydrogen bond O9-H···O13 1.66 Å	20.46
5	C1-N2-C3-C4 -82°; S5-C6-C7-O8 -101°; C6-C7-O9-H32 167°; C6-C10-S11-O12 -37°; C10-S11-C14-N15 -65°; hydrogen bond O9-H···N22 1.89 Å; hydrogen bond N22-H···O8 2.20 Å	23.40

CN[C@@H]1CS[C@H](NC(=O)Nc2c[nH]nc2Br)C1

conformer	shape	relative energy (kJ/mol)
1	C1-N2-C3-C4 -71°; S5-C6-N7-C8 101°; C6-N7-C8-O9 14°; N7-C8-N10-C11 -173°; C8-N10-C11-C12 -8°	0.00
2	C1-N2-C3-C4 -171°; S5-C6-N7-C8 -73°; C6-N7-C8-O9 -149°; N7-C8-N10-C11 179°; C8-N10-C11-C12 2°	1.51
3	C1-N2-C3-C4 -72°; S5-C6-N7-C8 79°; C6-N7-C8-O9 149°; N7-C8-N10-C11 -178°; C8-N10-C11-C12 -8°	2.34
4	C1-N2-C3-C4 -172°; S5-C6-N7-C8 101°; C6-N7-C8-O9 15°; N7-C8-N10-C11 -175°; C8-N10-C11-C12 -4°	2.55
5	C1-N2-C3-C4 -61°; S5-C6-N7-C8 163°; C6-N7-C8-O9 -7°; N7-C8-N10-C11 178°; C8-N10-C11-C12 3°	3.01